Calculated reaction enthalpies from bond strengths (gas phase, 298.15 K, bond dissociation enthalpies in kJ/mol, ±2 kJ/mol):

O=NOCOC(F)(F)F + [H][H] → COC(F)(F)F + O=NO: ΔH -57.8 kJ/mol
  broken: C-O in O=NOCOC(F)(F)F 258.8, H-H in [H][H] 435.4
  formed: C-H in COC(F)(F)F 421.7, O-H in O=NO 330.3

O=NOCOc1ccccc1 + OO → O=NOCO + OOc1ccccc1: ΔH -6.9 kJ/mol
  broken: C-O in O=NOCOc1ccccc1 286.1, O-O in OO 209.5
  formed: C-O in O=NOCO 407.6, O-O in OOc1ccccc1 94.9